# Reaction enthalpies from bond strengths, computed (gas phase, 298.15 K, bond dissociation enthalpies in kcal/mol, ±0.7 kcal/mol)

CS(=O)(=O)C1CCC(Cc2ccccc2)CC1 + chloromethane (CCl) -> toluene (Cc1ccccc1) + CS(=O)(=O)C1CCC(CCl)CC1
Broken: C-C in CS(=O)(=O)C1CCC(Cc2ccccc2)CC1 103.5, C-Cl in chloromethane (CCl) 83.6
Formed: C-C in toluene (Cc1ccccc1) 103.0, C-Cl in CS(=O)(=O)C1CCC(CCl)CC1 85.1
ΔH = 187.1 - 188.1 = -1.0 kcal/mol